Isomers (computed, isolated molecules, 298.15 K):

C9H15NO (±0.009 eV):

| isomer | ΔH relative to the lowest isomer listed (eV) |
| --- | --- |
| NC[C@@H]1CC[C@@H](C2CC2)C1=O | 0.000 |
| NC[C@@H]1CC[C@H](C2CC2)C1=O | 0.037 |

C5H5F3O2S (±0.009 eV):

| isomer | ΔH relative to the lowest isomer listed (eV) |
| --- | --- |
| O=C(/C=C\S)OCC(F)(F)F | 0.000 |
| O=C(/C=C/S)OCC(F)(F)F | 0.062 |

C9H15NO2S (±0.01 eV):

| isomer | ΔH relative to the lowest isomer listed (eV) |
| --- | --- |
| C=C[C@@H](S/C=C\OC(C)=O)N(C)C | 0.000 |
| C=C[C@@H](S/C=C/OC(C)=O)N(C)C | 0.029 |

C18H25NOS (±0.013 eV):

| isomer | ΔH relative to the lowest isomer listed (eV) |
| --- | --- |
| CS[C@@H]1CCC[C@]2(/N=C/c3cccc(CO)c3)CCC[C@H]12 | 0.000 |
| CS[C@@H]1CCC[C@@]2(/N=C/c3cccc(CO)c3)CCC[C@@H]12 | 0.043 |
| CS[C@@H]1CCC[C@@]2(/N=C/c3cccc(CO)c3)CCC[C@H]12 | 0.103 |
| CS[C@@H]1CCC[C@@]2(/N=C\c3cccc(CO)c3)CCC[C@H]12 | 0.746 |

C7H10O3S (±0.02 eV):

| isomer | ΔH relative to the lowest isomer listed (eV) |
| --- | --- |
| O=C(O)[C@@H]1C[C@@H](S)CCC1=O | 0.000 |
| CS[C@@H]1C[C@@H](C(C)=O)C(=O)O1 | 0.442 |
| CC(=O)O[C@@H]1CC[C@@H](S)C1=O | 0.471 |
| C=C[C@@H](S/C=C\O)C(=O)OC | 1.828 |
| C=C(CO/C=C/SC)C(=O)O | 1.830 |
| C=C(C)C(=O)CC(=O)[S@@](C)=O | 2.172 |
| C#CCCOC(=O)OCSC | 2.423 |
| CC(=O)[C@@H](C=O)/C=C/[S@@](C)=O | 2.512 |
| CC(=O)O[C@@H]1C=C([S@@](C)=O)C1 | 2.728 |
| CC(=O)CC=C=CS(C)(=O)=O | 2.751 |
| C=C/C=C(\CO)C(=O)[S@@](C)=O | 2.817 |
| C=C[C@@H](O)/C=C\C(=O)[S@](C)=O | 2.991 |

C8H6BrNO3 (±0.02 eV):

| isomer | ΔH relative to the lowest isomer listed (eV) |
| --- | --- |
| O=C(O)NC(=O)c1cccc(Br)c1 | 0.000 |
| NC(=O)c1ccc(Br)cc1C(=O)O | 0.229 |
| NC(=O)c1ccc(C(=O)O)c(Br)c1 | 0.288 |
| C=COc1cc(C(=O)O)cnc1Br | 1.944 |
| O=C(Br)Cc1ccc([N+](=O)[O-])cc1 | 3.807 |
| O=C(CBr)c1cccc([N+](=O)[O-])c1 | 4.065 |
| O=C(CBr)c1ccc([N+](=O)[O-])cc1 | 4.085 |
| O=C(C[N+](=O)[O-])c1cccc(Br)c1 | 4.184 |